Reaction thermochemistry (computed, gas phase, 298.15 K, machine-learned potential, ±2 kJ/mol):

| reaction | heat of reaction (kJ/mol) |
| --- | --- |
| CCNC(C)Cl + hydrogen chloride, Cl = CCNCC + chlorine, ClCl | 156.2 |
| ethane, CC + CCNC = CCNCC + methane, C | -18.8 |
| ClC1CCOCCS1 + hydrogen chloride, Cl = C1COCCSC1 + chlorine, ClCl | 114.4 |
| O=S1CCCOCC1 + water, O = C1COCCSC1 + hydrogen peroxide, OO | 218.7 |